## Reaction enthalpies from bond strengths (computed, isolated molecules, 298.15 K, bond dissociation enthalpies in kJ/mol, ±2 kJ/mol)

NC(=O)CCCCCl + hydrogen chloride (Cl) -> NC(=O)CC(Cl)CCCl + hydrogen ([H][H])
Broken: C-H in NC(=O)CCCCCl 415.5, Cl-H in hydrogen chloride (Cl) 431.1
Formed: C-Cl in NC(=O)CC(Cl)CCCl 356.1, H-H in hydrogen ([H][H]) 435.4
ΔH = 846.6 - 791.5 = 55.1 kJ/mol